**Acidities (computed, isolated molecules, 298.15 K, ±2 kJ/mol)**

CC(=O)CCOCOCc1ccco1

ion formed                atom  deprotonation enthalpy (kJ/mol)
[CH2-]C(=O)CCOCOCc1ccco1  C     1498
CC(=O)[CH-]COCOCc1ccco1   C     1503

N#CCNC(N)=S

ion formed       atom  deprotonation enthalpy (kJ/mol)
N#CC[N-]C(N)=S   N     1385
N#CCNC([NH-])=S  N     1404
N#C[CH-]NC(N)=S  C     1452